Calculated electron affinities of radicals (gas phase, 298.15 K, ±0.02 eV)

radical: anion, electron affinity (eV)
[CH2]C(=O)OC(C)=[N+]=[N-]: [CH2-]C(=O)OC(C)=[N+]=[N-], 2.242
CC(=[N+]=[N-])B([O])O: CC(=[N+]=[N-])B([O-])O, 3.254
CC(=[N+]=[N-])C([O])=O: CC(=[N+]=[N-])C(=O)[O-], 3.586
[CH2]S(=O)(=O)C(C)=[N+]=[N-]: [CH2-]S(=O)(=O)C(C)=[N+]=[N-], 2.444